## Bond dissociation enthalpies, computed (isolated molecules, 298.15 K, machine-learned potential, ±1.8 kJ/mol)

### CCSCC

| bond | radicals formed | bond dissociation enthalpy (kJ/mol) |
| --- | --- | --- |
| C-S | ethyl radical ([CH2]C) + CC[S] | 304 |
| C-C | methyl radical ([CH3]) + [CH2]SCC | 342 |
| C-H | C[CH]SCC + hydrogen atom ([H]) | 386 |
| C-H | [CH2]CSCC + hydrogen atom ([H]) | 420 |

### CCSCC#N

| bond | radicals formed | bond dissociation enthalpy (kJ/mol) |
| --- | --- | --- |
| C-S | CC[S] + [CH2]C#N | 273 |
| C-S | ethyl radical ([CH2]C) + N#CC[S] | 318 |
| C-H | CCS[CH]C#N + hydrogen atom ([H]) | 351 |
| C-C | methyl radical ([CH3]) + [CH2]SCC#N | 352 |
| C-H | C[CH]SCC#N + hydrogen atom ([H]) | 395 |
| C-H | [CH2]CSCC#N + hydrogen atom ([H]) | 420 |
| C-C | [CH2]SCC + [C]#N | 465 |

### CCSCC(=O)O

| bond | radicals formed | bond dissociation enthalpy (kJ/mol) |
| --- | --- | --- |
| C-S | CC[S] + [CH2]C(=O)O | 287 |
| C-S | ethyl radical ([CH2]C) + O=C(O)C[S] | 314 |
| C-C | methyl radical ([CH3]) + [CH2]SCC(=O)O | 349 |
| C-C | [CH2]SCC + O=[C]O | 351 |
| C-H | CCS[CH]C(=O)O + hydrogen atom ([H]) | 357 |
| C-H | C[CH]SCC(=O)O + hydrogen atom ([H]) | 393 |
| C-H | [CH2]CSCC(=O)O + hydrogen atom ([H]) | 420 |
| O-H | CCSCC([O])=O + hydrogen atom ([H]) | 444 |
| C-O | CCSC[C]=O + hydroxyl radical ([OH]) | 455 |